# Calculated conformers (gas phase, atoms numbered as in the SMILES, hydrogens last, from a machine-learned potential, ±0.4 kJ/mol)

## O=C([C@@H]1C[C@@](Cl)(C(=O)OCS)SO1)[C@H]1CCC[C@H]2CC[C@H]21

conformer: shape, energy above the lowest (kJ/mol)
- 1: O1-C2-C3-C4 -63°; C4-C5-C7-O8 141°; C5-C7-O9-C10 -179°; C7-O9-C10-S11 -77°; O9-C10-S11-H27 80°, 0.0
- 2: O1-C2-C3-C4 -58°; C4-C5-C7-O8 -9°; C5-C7-O9-C10 179°; C7-O9-C10-S11 -77°; O9-C10-S11-H27 80°; C2 on C14 equatorial; C19 on C18 axial; C20 on C21 axial, 1.1
- 3: O1-C2-C3-C4 -63°; C4-C5-C7-O8 141°; C5-C7-O9-C10 -175°; C7-O9-C10-S11 76°; O9-C10-S11-H27 -80°, 1.2
- 4: O1-C2-C3-C4 -27°; C4-C5-C7-O8 0°; C5-C7-O9-C10 -175°; C7-O9-C10-S11 77°; O9-C10-S11-H27 -80°, 13.6
- 5: O1-C2-C3-C4 129°; C4-C5-C7-O8 -151°; C5-C7-O9-C10 175°; C7-O9-C10-S11 79°; O9-C10-S11-H27 -79°, 16.4

## O=C(O)[C@@H]1[C@@H](B(O)O)CCC[C@@H]1C(=O)[C@@H]1C[C@H](O)C[C@@H]1B(O)O

- 1: O1-C2-O3-H24 3°; O1-C2-C4-C5 24°; C4-C5-B6-O7 24°; C5-B6-O7-H27 179°; C5-B6-O8-H28 6°; C2 on C4 equatorial; B6 on C5 equatorial; C13 on C12 axial; hydrogen bond O23-H···O18 1.83 Å, 0.0
- 2: O1-C2-O3-H24 3°; O1-C2-C4-C5 178°; C4-C5-B6-O7 47°; C5-B6-O7-H27 177°; C5-B6-O8-H28 8°; C2 on C4 equatorial; B6 on C5 equatorial; C13 on C12 axial, 12.4
- 3: O1-C2-O3-H24 1°; O1-C2-C4-C5 111°; C4-C5-B6-O7 -19°; C5-B6-O7-H27 -177°; C5-B6-O8-H28 177°; C2 on C4 axial; B6 on C5 axial; C13 on C12 equatorial, 18.4
- 4: O1-C2-O3-H24 3°; O1-C2-C4-C5 55°; C4-C5-B6-O7 -15°; C5-B6-O7-H27 -177°; C5-B6-O8-H28 177°; C2 on C4 axial; B6 on C5 axial; C13 on C12 equatorial, 27.8
- 5: O1-C2-O3-H24 0°; O1-C2-C4-C5 -82°; C4-C5-B6-O7 151°; C5-B6-O7-H27 179°; C5-B6-O8-H28 -5°; hydrogen bond O8-H···O1 1.85 Å, 32.6

## O=C([C@@H](OC(F)(F)F)c1csc(B(O)O)n1)[C@H]1C[C@@H](O)CN1

- 1: O1-C2-C3-O4 162°; C2-C3-O4-C5 -157°; C3-O4-C5-F6 -64°; C2-C3-C9-C10 118°; S11-C12-B13-O14 -179°; hydrogen bond N22-H···O1 2.21 Å, 0.0
- 2: O1-C2-C3-O4 0°; C2-C3-O4-C5 -101°; C3-O4-C5-F6 173°; C2-C3-C9-C10 129°; S11-C12-B13-O14 -2°, 5.1
- 3: O1-C2-C3-O4 169°; C2-C3-O4-C5 -135°; C3-O4-C5-F6 -56°; C2-C3-C9-C10 142°; S11-C12-B13-O14 -156°; hydrogen bond O14-H···O20 1.92 Å; hydrogen bond O20-H···O1 2.19 Å; hydrogen bond N22-H···N16 2.22 Å, 5.3
- 4: O1-C2-C3-O4 -28°; C2-C3-O4-C5 -89°; C3-O4-C5-F6 -65°; C2-C3-C9-C10 -39°; S11-C12-B13-O14 1°, 9.0
- 5: O1-C2-C3-O4 175°; C2-C3-O4-C5 -152°; C3-O4-C5-F6 -59°; C2-C3-C9-C10 102°; S11-C12-B13-O14 177°; hydrogen bond O20-H···O4 2.21 Å; hydrogen bond N22-H···O4 2.22 Å, 15.3

## O=C([C@@H](OC(F)(F)F)c1csc(B(O)O)n1)[C@H]1C[C@H](O)CN1

- 1: O1-C2-C3-O4 2°; C2-C3-O4-C5 -101°; C3-O4-C5-F6 54°; C2-C3-C9-C10 137°; S11-C12-B13-O14 -2°, 0.0
- 2: O1-C2-C3-O4 4°; C2-C3-O4-C5 -105°; C3-O4-C5-F6 -65°; C2-C3-C9-C10 150°; S11-C12-B13-O14 178°, 25.7
- 3: O1-C2-C3-O4 -53°; C2-C3-O4-C5 -150°; C3-O4-C5-F6 64°; C2-C3-C9-C10 -60°; S11-C12-B13-O14 -1°, 28.5
- 4: O1-C2-C3-O4 0°; C2-C3-O4-C5 -100°; C3-O4-C5-F6 175°; C2-C3-C9-C10 137°; S11-C12-B13-O14 179°, 32.1
- 5: O1-C2-C3-O4 -27°; C2-C3-O4-C5 -90°; C3-O4-C5-F6 175°; C2-C3-C9-C10 -39°; S11-C12-B13-O14 179°, 33.6

## O=C([C@@H]1C[C@@H](O)CN1)[C@@H](OC(F)(F)F)c1csc(B(O)O)n1

- 1: O1-C2-C3-C4 106°; C4-C5-O6-H27 164°; O1-C2-C9-O10 -177°; C2-C9-O10-C11 -133°; C9-O10-C11-F12 63°; hydrogen bond N8-H···O1 2.18 Å, 0.0
- 2: O1-C2-C3-C4 94°; C4-C5-O6-H27 -70°; O1-C2-C9-O10 -17°; C2-C9-O10-C11 -151°; C9-O10-C11-F12 -178°, 17.4
- 3: O1-C2-C3-C4 -42°; C4-C5-O6-H27 -67°; O1-C2-C9-O10 -33°; C2-C9-O10-C11 -88°; C9-O10-C11-F12 173°; hydrogen bond N8-H···N22 2.15 Å, 24.0
- 4: O1-C2-C3-C4 20°; C4-C5-O6-H27 -58°; O1-C2-C9-O10 165°; C2-C9-O10-C11 -134°; C9-O10-C11-F12 61°, 25.1
- 5: O1-C2-C3-C4 106°; C4-C5-O6-H27 -59°; O1-C2-C9-O10 -175°; C2-C9-O10-C11 -133°; C9-O10-C11-F12 -178°, 29.5

## O=C([C@@H]1C[C@H](O)CN1)[C@@H](OC(F)(F)F)c1csc(B(O)O)n1

- 1: O1-C2-C3-C4 123°; C4-C5-O6-H27 -3°; O1-C2-C9-O10 168°; C2-C9-O10-C11 -129°; C9-O10-C11-F12 62°; hydrogen bond O6-H···N22 1.82 Å; hydrogen bond N8-H···O1 2.13 Å; hydrogen bond O20-H···O6 1.82 Å, 0.0
- 2: O1-C2-C3-C4 111°; C4-C5-O6-H27 -171°; O1-C2-C9-O10 -24°; C2-C9-O10-C11 -88°; C9-O10-C11-F12 -67°; hydrogen bond N8-H···O1 2.15 Å, 31.0
- 3: O1-C2-C3-C4 124°; C4-C5-O6-H27 40°; O1-C2-C9-O10 170°; C2-C9-O10-C11 -142°; C9-O10-C11-F12 -58°; hydrogen bond O6-H···N22 2.15 Å; hydrogen bond N8-H···O1 2.16 Å, 37.8
- 4: O1-C2-C3-C4 69°; C4-C5-O6-H27 -42°; O1-C2-C9-O10 137°; C2-C9-O10-C11 -142°; C9-O10-C11-F12 -56°; hydrogen bond O6-H···O1 2.13 Å, 53.3
- 5: O1-C2-C3-C4 76°; C4-C5-O6-H27 50°; O1-C2-C9-O10 138°; C2-C9-O10-C11 -159°; C9-O10-C11-F12 -65°, 63.8